**Conformers of Cc1cccc(OCC(=O)O)c1 (computed, isolated molecules, atoms numbered as in the SMILES, hydrogens last, machine-learned potential, ±0.1 kcal/mol)**

conformer: shape | ΔE (kcal/mol)
- 1: C5-C6-O7-C8 0°; C6-O7-C8-C9 180°; O7-C8-C9-O10 -180°; C8-C9-O11-H21 0° | 0.00
- 2: C5-C6-O7-C8 180°; C6-O7-C8-C9 -179°; O7-C8-C9-O10 -179°; C8-C9-O11-H21 0° | 0.05
- 3: C5-C6-O7-C8 0°; C6-O7-C8-C9 -75°; O7-C8-C9-O10 -8°; C8-C9-O11-H21 177° | 0.18
- 4: C5-C6-O7-C8 177°; C6-O7-C8-C9 77°; O7-C8-C9-O10 6°; C8-C9-O11-H21 -177° | 0.23
- 5: C5-C6-O7-C8 -170°; C6-O7-C8-C9 -81°; O7-C8-C9-O10 164°; C8-C9-O11-H21 4° | 0.35